# Molecules in contact (computed, gas phase, best geometry found, against the relaxed molecules far apart, ±0.4 kJ/mol)

pair	interaction energy (kJ/mol)	closest contact
C[C@@H](Cl)CCl with CCO	-18.9	H···O 2.45 Å
C=C(C)/C=C/O with CF	-16.1	H···F 1.91 Å
C#CCC=C=C with CS	-16.8	C···H 2.81 Å
COCSSC with CF	-14.4	O···H 2.45 Å
c1cc[nH+]cc1 with Fc1ccccc1	-53.6	H···C 2.43 Å
C#N with N#N	-5.1	H···N 2.50 Å